# Computed enthalpies of isomers (isolated molecules, 298.15 K)

## C7H14N2O3 (±0.01 eV)

| isomer | relative enthalpy (eV) |
| --- | --- |
| COCC/C(=N\CC(N)=O)OC | 0.000 |
| COCC/C(=N/CC(N)=O)OC | 0.112 |

## C9H13N (±0.009 eV)

| isomer | relative enthalpy (eV) |
| --- | --- |
| N#C[C@H]1C[C@H]2CCC[C@@H]1C2 | 0.000 |
| N#C[C@H]1C[C@@H]2CCC[C@H]1C2 | 0.002 |

## C12H20 (±0.01 eV)

| isomer | relative enthalpy (eV) |
| --- | --- |
| C#CC[C@@H]1CC[C@@H](C(C)C)CC1 | 0.000 |
| C#CC[C@@H]1CC[C@H](C(C)C)CC1 | 0.068 |

## C16H31N (±0.03 eV)

| isomer | relative enthalpy (eV) |
| --- | --- |
| CC(C)(C)[C@H]1CCC[C@H]2CCCCC[C@@]2(N)C1 | 0.000 |
| CC(C)[C@]12CCC[C@H]1CC[C@@H](C(C)(C)C)NC2 | 0.105 |
| CC(C)(CN)[C@H]1CCC[C@@H]2CCCCC[C@H]2C1 | 0.234 |
| CN[C@H]1CCC[C@H]2CC[C@@H](C(C)(C)C)[C@@H]2CC1 | 0.265 |

## C15H14O3 (±0.012 eV)

| isomer | relative enthalpy (eV) |
| --- | --- |
| C=C(CO/C=C\Oc1ccccc1)c1ccco1 | 0.000 |
| C=C(CO/C=C/Oc1ccccc1)c1ccco1 | 0.065 |

## C16H25N3OS (±0.013 eV)

| isomer | relative enthalpy (eV) |
| --- | --- |
| N[C@H]1CC[C@@H]2CSCN[C@@]21N(CCO)Cc1ccccc1 | 0.000 |
| N[C@H]1CC[C@H]2CSCN[C@]21N(CCO)Cc1ccccc1 | 0.105 |
| N[C@H]1CC[C@@H]2CSCN[C@]21N(CCO)Cc1ccccc1 | 0.287 |
| N[C@H]1CC[C@H]2CSCN[C@@]21N(CCO)Cc1ccccc1 | 0.391 |